Conformers, calculated (isolated molecules, atoms numbered as in the SMILES, hydrogens last, ±0.004 eV)

Nc1cc(C(F)F)c2cc(COc3ccns3)c(N)nc2c1

conformer	shape	ΔE (eV)
1	H23-N1-C2-C3 162°; C3-C4-C5-F6 122°; C9-C10-C11-O12 126°; C10-C11-O12-C13 -73°; C11-O12-C13-C14 -167°	0.000
2	H23-N1-C2-C3 -30°; C3-C4-C5-F6 120°; C9-C10-C11-O12 -119°; C10-C11-O12-C13 -178°; C11-O12-C13-C14 1°	0.015
3	H23-N1-C2-C3 -28°; C3-C4-C5-F6 -1°; C9-C10-C11-O12 -128°; C10-C11-O12-C13 70°; C11-O12-C13-C14 163°	0.016
4	H23-N1-C2-C3 161°; C3-C4-C5-F6 -119°; C9-C10-C11-O12 -127°; C10-C11-O12-C13 72°; C11-O12-C13-C14 0°	0.021
5	H23-N1-C2-C3 -28°; C3-C4-C5-F6 -1°; C9-C10-C11-O12 -127°; C10-C11-O12-C13 73°; C11-O12-C13-C14 1°	0.036

O=CN(COC(F)(F)F)CB(O)O

conformer	shape	ΔE (eV)
1	O1-C2-N3-C4 -170°; C2-N3-C4-O5 98°; N3-C4-O5-C6 153°; C4-O5-C6-F7 -63°; C2-N3-C10-B11 -69°; hydrogen bond O13-H···O1 1.92 Å	0.000
2	O1-C2-N3-C4 -172°; C2-N3-C4-O5 95°; N3-C4-O5-C6 147°; C4-O5-C6-F7 55°; C2-N3-C10-B11 45°	0.100
3	O1-C2-N3-C4 180°; C2-N3-C4-O5 -104°; N3-C4-O5-C6 -153°; C4-O5-C6-F7 64°; C2-N3-C10-B11 38°	0.141
4	O1-C2-N3-C4 173°; C2-N3-C4-O5 -88°; N3-C4-O5-C6 -110°; C4-O5-C6-F7 57°; C2-N3-C10-B11 68°	0.245

C=CC[C@@H](C=C)OC/C=C/[N+](=O)[O-]

conformer	shape	ΔE (eV)
1	C1-C2-C3-C4 119°; C2-C3-C4-C5 -62°; C3-C4-C5-C6 -121°; C3-C4-O7-C8 167°; C4-O7-C8-C9 178°	0.000
2	C1-C2-C3-C4 2°; C2-C3-C4-C5 172°; C3-C4-C5-C6 -120°; C3-C4-O7-C8 167°; C4-O7-C8-C9 -176°	0.033
3	C1-C2-C3-C4 124°; C2-C3-C4-C5 -64°; C3-C4-C5-C6 109°; C3-C4-O7-C8 158°; C4-O7-C8-C9 173°	0.040
4	C1-C2-C3-C4 -119°; C2-C3-C4-C5 177°; C3-C4-C5-C6 -121°; C3-C4-O7-C8 167°; C4-O7-C8-C9 -176°	0.057
5	C1-C2-C3-C4 5°; C2-C3-C4-C5 70°; C3-C4-C5-C6 -132°; C3-C4-O7-C8 166°; C4-O7-C8-C9 177°	0.057

C=CC[C@@H](C=C)OC/C=C\[N+](=O)[O-]

conformer	shape	ΔE (eV)
1	C1-C2-C3-C4 116°; C2-C3-C4-C5 63°; C3-C4-C5-C6 -121°; C3-C4-O7-C8 168°; C4-O7-C8-C9 -179°	0.000
2	C1-C2-C3-C4 -114°; C2-C3-C4-C5 178°; C3-C4-C5-C6 -120°; C3-C4-O7-C8 164°; C4-O7-C8-C9 -78°	0.015
3	C1-C2-C3-C4 2°; C2-C3-C4-C5 167°; C3-C4-C5-C6 106°; C3-C4-O7-C8 158°; C4-O7-C8-C9 180°	0.060